## Enthalpies of isomers of C17H24N2 (computed, gas phase, 298.15 K, ±1.2 kJ/mol)

isomer: ΔH relative to the lowest isomer listed (kJ/mol)
- c1ccc2c(c1)CNC[C@@H]2CN1C[C@@H]2CCCC[C@@H]21: 0.0
- c1ccc2c(c1)CNC[C@@H]2CN1C[C@H]2CCCC[C@H]21: 10.1
- c1ccc2c(c1)CNC[C@@H]2CN1C[C@@H]2CCCC[C@H]21: 21.3
- c1ccc2c(c1)CNC[C@@H]2CN1C[C@H]2CCCC[C@@H]21: 28.5